Conformers, calculated (isolated molecules, atoms numbered as in the SMILES, hydrogens last, from a machine-learned potential, ±0.4 kJ/mol)

FC(F)(F)[C@@H]1C[C@@H]1/C=C\c1ccccc1:

conformer	shape	ΔE (kJ/mol)
1	F1-C2-C5-C6 -95°; C6-C7-C8-C9 133°; C8-C9-C10-C11 140°	0.00
2	F1-C2-C5-C6 -95°; C6-C7-C8-C9 126°; C8-C9-C10-C11 143°	0.10
3	F1-C2-C5-C6 146°; C6-C7-C8-C9 49°; C8-C9-C10-C11 -144°	3.17

FC(F)(F)[C@@H]1C[C@H]1/C=C/c1ccccc1:

conformer	shape	ΔE (kJ/mol)
1	F1-C2-C5-C6 -86°; C6-C7-C8-C9 -22°; C8-C9-C10-C11 -6°	0.00
2	F1-C2-C5-C6 155°; C6-C7-C8-C9 -20°; C8-C9-C10-C11 16°	0.57

FC(F)(F)[C@@H]1C[C@H]1/C=C\c1ccccc1:

conformer	shape	ΔE (kJ/mol)
1	F1-C2-C5-C6 152°; C6-C7-C8-C9 -161°; C8-C9-C10-C11 141°	0.00
2	F1-C2-C5-C6 34°; C6-C7-C8-C9 -47°; C8-C9-C10-C11 -35°	5.73
3	F1-C2-C5-C6 156°; C6-C7-C8-C9 112°; C8-C9-C10-C11 38°	6.77

O[C@@H](c1ncnc2nnsc12)C1CCCC1:

conformer	shape	ΔE (kJ/mol)
1	H17-O1-C2-C3 -4°; O1-C2-C3-N4 7°; O1-C2-C12-C13 -66°; hydrogen bond O1-H···N4 1.99 Å	0.00
2	H17-O1-C2-C3 -175°; O1-C2-C3-N4 -170°; O1-C2-C12-C13 -59°	3.77
3	H17-O1-C2-C3 72°; O1-C2-C3-N4 -147°; O1-C2-C12-C13 64°	5.49
4	H17-O1-C2-C3 -35°; O1-C2-C3-N4 35°; O1-C2-C12-C13 57°; hydrogen bond O1-H···N4 2.15 Å	5.64
5	H17-O1-C2-C3 75°; O1-C2-C3-N4 -156°; O1-C2-C12-C13 173°	8.27

C[N+](C)([O-])CCC(=O)O:

conformer	shape	ΔE (kJ/mol)
1	C1-N2-C5-C6 75°; N2-C5-C6-C7 94°; C5-C6-C7-O8 129°; C6-C7-O9-H20 -4°; hydrogen bond O9-H···O4 1.55 Å	0.00
2	C1-N2-C5-C6 144°; N2-C5-C6-C7 60°; C5-C6-C7-O8 106°; C6-C7-O9-H20 11°; hydrogen bond O9-H···O4 1.57 Å	6.04
3	C1-N2-C5-C6 -67°; N2-C5-C6-C7 97°; C5-C6-C7-O8 -1°; C6-C7-O9-H20 -180°	21.21
4	C1-N2-C5-C6 172°; N2-C5-C6-C7 -163°; C5-C6-C7-O8 6°; C6-C7-O9-H20 -179°	24.79
5	C1-N2-C5-C6 -81°; N2-C5-C6-C7 -77°; C5-C6-C7-O8 -44°; C6-C7-O9-H20 179°	26.84

CC(=O)n1ccc(C(F)(F)F)n1:

conformer	shape	ΔE (kJ/mol)
1	C1-C2-N4-C5 180°; C6-C7-C8-F9 1°	0.00
2	C1-C2-N4-C5 0°; C6-C7-C8-F9 119°	25.72